# Deprotonation enthalpies, computed (gas phase, 298.15 K, ±2 kJ/mol)

## O=[N+]([O-])c1ccc(CC=NO)cc1

| ion formed | atom | deprotonation enthalpy (kJ/mol) |
| --- | --- | --- |
| O=[N+]([O-])c1ccc(CC=N[O-])cc1 | O | 1457.2 |

## CSc1cccc(S(C)(=O)=O)c1Br

| ion formed | atom | deprotonation enthalpy (kJ/mol) |
| --- | --- | --- |
| [CH2-]S(=O)(=O)c1cccc(SC)c1Br | C | 1495.9 |

## COC(=O)c1c(S)cccc1S(C)(=O)=O

| ion formed | atom | deprotonation enthalpy (kJ/mol) |
| --- | --- | --- |
| COC(=O)c1c([S-])cccc1S(C)(=O)=O | S | 1361.0 |
| [CH2-]S(=O)(=O)c1cccc(S)c1C(=O)OC | C | 1493.7 |

## O=C(O)Cc1cc(=O)cco1

| ion formed | atom | deprotonation enthalpy (kJ/mol) |
| --- | --- | --- |
| O=C([O-])Cc1cc(=O)cco1 | O | 1389.7 |
| O=C(O)[CH-]c1cc(=O)cco1 | C | 1408.3 |

## CC(=O)OCC(=O)C=CCc1ccccc1

| ion formed | atom | deprotonation enthalpy (kJ/mol) |
| --- | --- | --- |
| CC(=O)O[CH-]C(=O)C=CCc1ccccc1 | C | 1477.8 |
| [CH2-]C(=O)OCC(=O)C=CCc1ccccc1 | C | 1505.4 |

## CSCNC(=O)OCC(N)=O

| ion formed | atom | deprotonation enthalpy (kJ/mol) |
| --- | --- | --- |
| CSC[N-]C(=O)OCC(N)=O | N | 1434.5 |
| CSCNC(=O)OCC([NH-])=O | N | 1459.3 |
| CSCNC(=O)O[CH-]C(N)=O | C | 1545.7 |

## C#Cc1ccc2nc(OC)[nH]c2c1

| ion formed | atom | deprotonation enthalpy (kJ/mol) |
| --- | --- | --- |
| C#Cc1ccc2nc(OC)[n-]c2c1 | N | 1402.6 |
| [C-]#Cc1ccc2nc(OC)[nH]c2c1 | C | 1559.6 |